Calculated reaction enthalpies from bond strengths (isolated molecules, 298.15 K, bond dissociation enthalpies in kcal/mol, ±0.6 kcal/mol)

CC(=O)Nc1ccc(CO)nc1 + S (hydrogen sulfide) → CC(=O)NS + OCc1ccccn1 (2-hydroxymethylpyridine): ΔH 14.7 kcal/mol
  broken: N-C in CC(=O)Nc1ccc(CO)nc1 110.4, S-H in S (hydrogen sulfide) 90.9
  formed: N-S in CC(=O)NS 72.6, C-H in OCc1ccccn1 (2-hydroxymethylpyridine) 114.0